**Calculated geometry (isolated molecules, Å, at the energy minimum)**

22
C8H12O2
H 1.3742 1.6695 2.1795
H 1.2816 0.9846 -3.3812
H -2.4315 -0.1964 -0.3134
H -4.4455 -0.7053 0.9695
H 2.6442 1.3240 0.9964
H 1.4084 2.5067 0.6220
C 0.8332 0.2131 -0.9217
C -0.1062 -0.2555 1.3022
H 3.0433 1.0673 -3.0938
H -0.6159 -1.8960 0.0271
C -3.4864 -1.1144 1.2521
H -0.1442 0.0093 2.3540
H -3.4567 -1.7604 2.1201
H 2.1892 -0.5008 -3.0644
O 0.0358 -0.3880 -1.6029
O 1.9541 0.7580 -1.4305
C 2.1208 0.5597 -2.8371
C -2.3852 -0.8445 0.5536
H -1.1058 -2.0790 1.7198
C -1.0204 -1.3744 0.8916
C 0.7260 0.4687 0.5381
C 1.5871 1.5539 1.1191

Structure: C=CC/C=C(/C)C(=O)OC

22
C8H12O2
O -1.8842 0.0255 -1.2431
H 2.9448 -2.7865 0.0670
H -3.1746 -0.4379 -2.7142
H 0.3978 0.1653 -1.4085
H -3.7916 0.7793 -1.5626
H -0.6203 1.8498 2.1702
H -3.7249 -0.9230 -1.0853
C 2.1115 0.6080 -0.1073
H 0.8425 0.8554 2.2574
H 2.2711 1.1703 0.8135
C -0.1980 0.8703 1.9476
H 3.9533 -0.5913 0.0144
C -1.7543 0.3596 0.0523
O -2.7016 0.4931 0.7909
C 2.3279 -1.9024 0.0016
H 2.5494 1.2139 -0.9052
H -0.7513 0.1495 2.5463
C -0.3459 0.5483 0.4918
C -3.2368 -0.1490 -1.6715
C 0.6549 0.4308 -0.3914
H 1.2560 -2.0408 -0.0353
C 2.8744 -0.6881 -0.0284

Structure: C=CC/C=C(\C)C(=O)OC

16
C4H10N2
H 1.2844 1.5719 0.7741
C 1.1084 -0.7486 -1.6440
H 1.8503 -0.2728 -2.2828
H -1.2726 -0.5494 -0.7539
N -0.9018 0.3665 1.0787
N 0.6548 0.1924 -0.6439
H -2.7686 1.0966 1.6574
C -0.5778 -0.0288 -0.0863
H -2.8588 -0.4018 0.7142
C -2.2780 0.1417 1.4692
H 2.0294 -0.0172 0.9477
H 2.5239 1.0469 -0.3894
C 1.6831 0.7266 0.2226
H 0.2690 -1.0563 -2.2640
H 1.5588 -1.6433 -1.1992
H -2.3045 -0.4244 2.3996

Structure: C/N=C/N(C)C

46
C13H25BN4O3
H -4.2668 2.0671 -1.5210
H -1.2942 -1.4855 1.2248
N -0.7532 -0.7032 -1.1751
H -0.1161 2.2762 -0.0827
C 2.2599 -0.2756 -2.1141
H -0.1651 1.5808 -2.3223
C -1.5948 0.3831 -1.4185
H 0.8338 -2.4242 1.9571
H -0.3210 2.5420 2.3214
B -1.8182 0.3096 3.2246
C -2.1951 2.3465 -2.2041
C -1.0218 0.5425 1.8745
C 3.8616 -1.9664 -1.9822
C -0.4565 -0.7945 1.3454
H 2.0107 0.2020 0.5486
H 4.6532 -2.3482 -1.3449
C 0.6551 1.8322 0.5459
C 0.5096 -1.4531 2.3322
O -1.3884 0.7400 4.4457
C -3.2550 1.7147 -1.6154
H -1.9251 -2.0319 -2.2630
C 1.1741 0.5370 -0.0752
H -2.1020 3.3017 -2.6865
H -0.5542 1.2053 4.3922
H 1.4035 -0.8537 2.5019
H 1.4846 2.5443 0.5869
H 4.2798 -1.7144 -2.9617
H 2.3428 1.5768 -1.3614
H 3.1025 -2.7434 -2.1177
N -2.8738 0.4842 -1.1214
C 0.0779 1.6012 1.9359
C -1.4472 -1.9789 -1.2875
H -3.2984 -0.6007 2.3605
C 0.1944 -0.6516 -0.0496
H 0.8761 1.2931 2.6197
H -0.7125 -2.7808 -1.2103
O 3.3192 -0.8299 -1.3494
H 2.6486 0.0734 -3.0764
N 1.6598 0.8310 -1.4337
O -2.9994 -0.3707 3.2413
H -2.2202 -2.1319 -0.5306
H 0.0301 -1.6140 3.2986
N -1.1451 1.4669 -2.0964
H 1.4975 -1.0376 -2.2969
H -1.7595 0.8847 1.1385
H 0.8088 -1.5460 -0.1977

Structure: COCN[C@H]1CC[C@H](B(O)O)[C@H](C)[C@H]1N(C)c1ncc[nH]1

46
C13H25BN4O3
H 2.0889 1.3904 -1.5834
H 2.6584 0.0258 -2.5461
O 0.1210 0.7641 -5.1211
N -1.8789 -0.4010 1.2333
N 0.3533 1.2087 0.4200
O 1.0718 -1.2584 -4.4535
H 2.0042 2.8671 4.2580
C -1.2613 -0.6877 -0.0602
H 0.7878 -0.7585 0.5210
H 0.4597 -2.7429 3.2812
C -0.5752 -3.0947 3.2357
C 0.1740 -0.1358 -0.1283
H -1.0514 -2.9046 4.2031
N 0.9989 2.3832 2.4085
H 2.7682 -0.0175 -0.7778
H -0.5840 -4.1628 3.0402
H -2.8600 -0.6472 1.1890
B 0.3939 -0.1169 -4.1185
O -1.2786 -2.4667 2.1877
H -1.8555 -0.7968 3.2521
C 0.7611 -0.3100 -1.5441
H -1.4708 -1.5193 -2.7111
H 3.1971 0.4388 3.7676
C -1.5531 -0.4392 -2.5456
C 1.8765 2.1586 3.4616
H -0.2530 -0.7103 2.4861
H -2.2091 -0.0525 -3.3269
H -3.1236 -0.7426 -1.1043
C 2.1544 0.3028 -1.6193
H 0.8555 -1.4003 -1.6611
C -0.5525 2.2967 0.1286
H 0.3444 3.1373 2.3365
H -0.8695 2.2433 -0.9056
N 1.9620 0.4247 2.0134
C -2.1765 -0.2001 -1.1759
H -2.4128 0.8558 -1.0454
C 2.4503 0.9573 3.1930
C -0.1532 0.1910 -2.6692
H 0.4514 0.4508 -5.9663
H -1.4426 2.2860 0.7665
H 1.2503 -1.8234 -3.7009
H -0.2546 1.2778 -2.5890
H -1.1453 -1.7708 -0.2027
H -0.0268 3.2460 0.2447
C 1.0877 1.3077 1.5736
C -1.2825 -1.0536 2.3550

Structure: COCN[C@H]1CC[C@H](B(O)O)[C@@H](C)[C@H]1N(C)c1ncc[nH]1

21
C5H9N3O3S
N -1.6827 1.3993 1.5910
C 0.9777 -2.2028 -0.8204
N 0.5460 0.9259 0.2104
N -3.9060 -0.0292 -0.6093
H -0.0467 -1.9062 -0.6170
H 0.4145 1.1335 1.1885
H 1.2318 -2.0300 -1.8616
C -0.5590 0.8909 -0.5659
H -2.3611 2.0161 2.0143
H -1.8405 0.4741 1.9702
O 1.6561 -1.4171 1.5665
C -1.8287 1.3920 0.1438
H 1.8461 0.5054 -1.3493
S 2.0801 -1.2814 0.2019
H -1.9645 2.4200 -0.1955
C -2.9808 0.6058 -0.3312
O -0.5789 0.5398 -1.7278
C 1.7991 0.4323 -0.2655
O 3.4265 -1.5894 -0.1773
H 1.1364 -3.2445 -0.5502
H 2.6346 0.9657 0.1844

Structure: CS(=O)(=O)CNC(=O)[C@H](N)C#N